**Conformers, computed (isolated molecules, atoms numbered as in the SMILES, hydrogens last, machine-learned potential, ±0.4 kJ/mol)**

C=CC/C=C\CO[C@H](N)C=C:

conformer	shape	energy above the lowest (kJ/mol)
1	C1-C2-C3-C4 15°; C2-C3-C4-C5 -106°; C4-C5-C6-O7 119°; C5-C6-O7-C8 -180°; C6-O7-C8-N9 -160°	0.00
2	C1-C2-C3-C4 10°; C2-C3-C4-C5 -110°; C4-C5-C6-O7 -125°; C5-C6-O7-C8 73°; C6-O7-C8-N9 -166°	0.07
3	C1-C2-C3-C4 -13°; C2-C3-C4-C5 101°; C4-C5-C6-O7 -125°; C5-C6-O7-C8 -176°; C6-O7-C8-N9 -157°	3.39
4	C1-C2-C3-C4 -117°; C2-C3-C4-C5 -115°; C4-C5-C6-O7 -118°; C5-C6-O7-C8 -174°; C6-O7-C8-N9 -157°	3.79
5	C1-C2-C3-C4 -116°; C2-C3-C4-C5 -114°; C4-C5-C6-O7 -119°; C5-C6-O7-C8 178°; C6-O7-C8-N9 65°	7.29

CC(=O)CCC(=O)O/N=C\S(C)(=O)=O:

conformer	shape	energy above the lowest (kJ/mol)
1	C1-C2-C4-C5 -175°; C2-C4-C5-C6 91°; C4-C5-C6-O7 140°; C5-C6-O8-N9 176°; C6-O8-N9-C10 -178°	0.00
2	C1-C2-C4-C5 -176°; C2-C4-C5-C6 63°; C4-C5-C6-O7 39°; C5-C6-O8-N9 -172°; C6-O8-N9-C10 -160°	1.30
3	C1-C2-C4-C5 -164°; C2-C4-C5-C6 67°; C4-C5-C6-O7 10°; C5-C6-O8-N9 179°; C6-O8-N9-C10 -178°	11.51
4	C1-C2-C4-C5 -177°; C2-C4-C5-C6 -176°; C4-C5-C6-O7 6°; C5-C6-O8-N9 -177°; C6-O8-N9-C10 -170°	12.80